# Geometry, computed (isolated molecules, Å, at the energy minimum)

## CSc1nsc(S(C)(=O)=O)n1, C4H6N2O2S3

Rotational constants (GHz): 1.783, 0.419, 0.367

17
C4H6N2O2S3
C 0.813 0.015 3.848
S 1.612 0.356 2.273
C 0.350 -0.164 1.197
N -0.805 -0.647 1.608
S -1.716 -0.995 0.282
C -0.474 -0.488 -0.769
S -0.617 -0.582 -2.535
C -0.093 1.023 -3.031
O -2.016 -0.739 -2.791
O 0.325 -1.541 -3.009
N 0.588 -0.055 -0.151
H 0.583 -1.042 3.935
H -0.095 0.602 3.948
H 1.531 0.305 4.611
H -0.785 1.759 -2.633
H -0.118 1.015 -4.119
H 0.917 1.180 -2.664

## CSc1nscc1CN[C@@H]1SC[C@@H]2CCCCC[C@@H]2S1, C14H22N2S4

Rotational constants (GHz): 0.602, 0.093, 0.085

42
C14H22N2S4
C -1.377 3.578 6.530
S -0.804 2.448 5.255
C -2.205 2.446 4.208
N -3.288 3.140 4.492
S -4.402 2.904 3.296
C -3.432 1.851 2.379
C -2.227 1.679 3.000
C -1.092 0.829 2.520
N -1.259 0.513 1.107
C -0.280 -0.398 0.583
S 1.383 0.362 0.550
C 2.319 -0.982 -0.216
C 1.851 -1.356 -1.621
C 1.921 -0.165 -2.582
C 2.287 -0.516 -4.023
C 1.549 -1.720 -4.618
C 0.111 -1.908 -4.133
C 0.023 -2.719 -2.840
C 0.469 -2.023 -1.552
S -0.876 -0.900 -1.051
H -2.272 3.188 7.004
H -0.568 3.647 7.253
H -1.585 4.554 6.102
H -3.760 1.401 1.457
H -0.143 1.335 2.739
H -1.076 -0.114 3.073
H -1.256 1.365 0.555
H -0.238 -1.280 1.225
H 3.347 -0.622 -0.244
H 2.289 -1.852 0.444
H 2.544 -2.134 -1.967
H 0.965 0.358 -2.554
H 2.654 0.551 -2.204
H 3.362 -0.699 -4.092
H 2.089 0.365 -4.637
H 2.101 -2.637 -4.396
H 1.561 -1.624 -5.705
H -0.389 -0.943 -4.018
H -0.449 -2.453 -4.895
H 0.640 -3.614 -2.961
H -1.002 -3.065 -2.690
H 0.512 -2.791 -0.773

## CSc1nscc1CN[C@@H]1SC[C@H]2CCCCC[C@@H]2S1, C14H22N2S4

Rotational constants (GHz): 0.503, 0.114, 0.106

42
C14H22N2S4
C -0.760 6.488 0.103
S -0.684 4.893 -0.726
C 0.995 4.500 -0.434
N 1.729 5.190 0.415
S 3.255 4.558 0.450
C 2.942 3.335 -0.688
C 1.645 3.417 -1.111
C 1.002 2.534 -2.134
N -0.100 1.775 -1.550
C 0.284 0.822 -0.547
S 1.473 -0.487 -1.064
C 0.274 -1.711 -1.636
C -0.365 -2.474 -0.472
C 0.629 -3.512 0.064
C 0.071 -4.590 0.987
C -0.730 -4.103 2.191
C -2.067 -3.480 1.793
C -2.019 -1.988 1.463
C -0.804 -1.520 0.654
S -1.279 0.138 0.072
H -1.769 6.859 -0.061
H -0.574 6.371 1.166
H -0.034 7.174 -0.322
H 3.692 2.627 -1.006
H 1.765 1.884 -2.574
H 0.578 3.151 -2.928
H -0.654 1.326 -2.268
H 0.804 1.353 0.249
H 0.811 -2.391 -2.296
H -0.480 -1.196 -2.230
H -1.251 -2.982 -0.872
H 1.093 -4.015 -0.789
H 1.432 -2.970 0.572
H 0.909 -5.199 1.334
H -0.573 -5.258 0.407
H -0.141 -3.395 2.783
H -0.919 -4.960 2.839
H -2.793 -3.612 2.596
H -2.462 -4.035 0.938
H -2.038 -1.409 2.388
H -2.930 -1.725 0.918
H 0.044 -1.383 1.327

## CSc1nscc1Oc1cnc(F)c2c(C(F)F)nccc12, C13H8F3N3OS2

Rotational constants (GHz): 0.530, 0.124, 0.122

30
C13H8F3N3OS2
C 3.059 1.065 -3.299
S 2.213 0.553 -1.797
C 2.016 -1.144 -2.145
N 2.439 -1.709 -3.255
S 2.098 -3.327 -3.215
C 1.353 -3.304 -1.687
C 1.380 -2.025 -1.217
O 0.936 -1.622 0.016
C -0.223 -0.883 0.037
C -1.143 -0.856 -0.970
N -2.286 -0.124 -0.889
C -2.502 0.563 0.178
F -3.630 1.257 0.205
C -1.635 0.634 1.307
C -1.834 1.384 2.503
C -3.048 2.232 2.805
F -4.182 1.491 2.778
F -3.184 3.237 1.907
N -0.963 1.403 3.488
C 0.177 0.680 3.371
C 0.475 -0.088 2.280
C -0.446 -0.123 1.213
H 3.248 2.129 -3.183
H 2.430 0.888 -4.165
H 3.995 0.526 -3.406
H 0.945 -4.176 -1.204
H -0.998 -1.416 -1.883
H -2.936 2.663 3.796
H 0.855 0.741 4.211
H 1.392 -0.653 2.222

## CSc1nsnc1/C=N/[C@@H]1C[C@]([N+](=O)[O-])(C(F)(F)F)[C@H](S)CN1, C10H12F3N5O2S3

Rotational constants (GHz): 0.389, 0.102, 0.093

35
C10H12F3N5O2S3
C 5.091 -1.618 -1.628
S 3.559 -1.006 -0.905
C 3.726 0.675 -1.322
N 4.774 1.140 -1.980
S 4.555 2.747 -2.177
N 3.123 2.902 -1.433
C 2.766 1.702 -1.004
C 1.507 1.539 -0.286
N 1.184 0.389 0.153
C -0.069 0.214 0.853
C -0.953 -0.643 -0.056
C -2.355 -0.840 0.500
N -2.309 -1.729 1.758
O -1.280 -2.332 1.995
O -3.324 -1.768 2.433
C -3.229 -1.645 -0.483
F -4.526 -1.536 -0.197
F -2.910 -2.941 -0.434
F -3.055 -1.240 -1.736
C -2.985 0.496 0.929
S -3.297 1.624 -0.466
C -2.016 1.191 1.877
N -0.765 1.453 1.175
H 5.095 -2.689 -1.438
H 5.951 -1.153 -1.155
H 5.116 -1.430 -2.697
H 0.897 2.435 -0.172
H 0.173 -0.359 1.756
H -1.059 -0.117 -1.003
H -0.470 -1.599 -0.237
H -3.924 0.300 1.437
H -4.491 1.109 -0.784
H -2.449 2.138 2.192
H -1.881 0.566 2.771
H -0.171 2.027 1.760

## CSc1nsnc1NO, C3H5N3OS2

Rotational constants (GHz): 1.504, 1.191, 0.682

14
C3H5N3OS2
C -2.129 -0.348 -1.513
S -0.796 -1.043 -0.525
C -0.088 0.435 0.069
N -0.659 1.613 -0.064
S 0.350 2.727 0.587
N 1.538 1.718 1.084
C 1.188 0.505 0.731
N 2.066 -0.569 0.889
O 1.394 -1.671 1.498
H -2.625 -1.196 -1.979
H -1.732 0.317 -2.274
H -2.827 0.190 -0.880
H 2.808 -0.300 1.522
H 1.510 -2.376 0.855